Molecules heated until they break, 1.5 ps at each temperature, computed

SMILES,first breaks at (K),bonds broken,pieces
O=C(O)NC12CC(OOPOC(=O)O)(C1)C2,1800,C–C and O–O,C6H8NO3 and CH2O4P
C=COC(=O)OC1COCCOC(C(C)(C)C(=O)O)CO1,3200,"2 C–C, C–H and 3 C–O","C5H5O4, C4H7O, C2H4 (ethylene), CHO2, CH2O and H"
[SiH3]C12CC(B[SiH](BC34CC([SiH3])(C3)C4)BC34CC([SiH3])(C3)C4)(C1)C2,2500,"B–H, B–Si, 5 C–C and Si–H",C10H21B2Si3 and C5H10BSi
ONSSc1ccc2ccc3c(PSSO)ccc4ccc1c2c43,1800,S–S,C16H10OPS3 and H2NSO
COC#COC#CC12C3C4(C(=O)NC(C)(C)NC5CC5)C5C3(C(=O)N/C=C/SSBr)C1(C(=O)N[SiH2]C(=O)OC#N)C5(C(=O)NC(C)(C)C)C42SS/C=C/C(=O)O,1000,C–O and C–Si,C33H37BrN6O9S4Si and CO
COC#CNC(=O)c1ccc(C(=O)NC#COC)cc1,3200,"C–C, C–N, 2 C–O and C≡C","C9H5NO2, 2 CH3, CHN and 2 CO (carbon monoxide)"
O=C(OOSSCl)N(C(=O)OOSSCl)C(=O)OOSSCl,1000,"3 C–N, C–O and 3 O–O","3 S2ClO, 2 CO2 (carbon dioxide), NO and CO"
O=C(NNNNO)C12CC(C(=O)NNNNO)(C1)C2,2500,"C–N, 2 N–H, 2 N–N and 2 N–O","C7H8N2O2, 2 H2N2, H2O, HO, N2 (nitrogen) and H"
C=COC(=O)[SiH2]C1CC12CC2SCBN=[N+]=[N-],2500,B–H and N=N,C9H14BNO2SSi and N2
O=[N+]([O-])NNC1COC(NN[N+](=O)[O-])COC(NN[N+](=O)[O-])CO1,1800,N–N,C6H15N8O7 and NO2
CC(C)(C(F)(F)Sc1ccccc1)S(=O)(=O)C(C)(C)C(F)(F)Sc1ccccc1,2500,4 C–S,"2 C4H6F2, 2 C6H5S and SO2 (sulfur dioxide)"
N#Cc1ccc(C23C4C5(c6ccc(C#N)cc6)C2(c2ccc(C#N)cc2)C2C3(c3ccc(C#N)cc3)C4(c3ccc(C#N)cc3)C25c2ccc(C#N)cc2)cc1,none up to 4000,none,C50H26N6